Computed enthalpies of isomers (gas phase, 298.15 K)

C10H17N3O2S (±1.1 kJ/mol):

| isomer | enthalpy above the lowest of these (kJ/mol) |
| --- | --- |
| C[C@@H]1CCNC[C@H]1NS(=O)(=O)c1cc[nH]c1 | 9 |
| C[C@@H]1CCNC[C@@H]1NS(=O)(=O)c1cc[nH]c1 | 0 |

C6H12FNO4S2 (±1 kJ/mol):

| isomer | enthalpy above the lowest of these (kJ/mol) |
| --- | --- |
| CS(=O)(=O)[C@@H]1SC[C@@H](O)[C@@H](F)[C@@H]1NO | 12 |
| CS(=O)(=O)[C@@H]1SC[C@@H](O)[C@H](F)[C@@H]1NO | 8 |
| CS(=O)(=O)[C@@H]1SC[C@H](O)[C@@H](F)[C@H]1NO | 2 |
| CS(=O)(=O)[C@@H]1SC[C@H](O)[C@@H](F)[C@@H]1NO | 0 |

C13H14O (±1 kJ/mol):

| isomer | enthalpy above the lowest of these (kJ/mol) |
| --- | --- |
| C#C[C@@H]1CO[C@H](Cc2ccccc2)C1 | 3 |
| C#C[C@@H]1CO[C@@H](Cc2ccccc2)C1 | 0 |

C12H13F3O2 (±3 kJ/mol):

| isomer | enthalpy above the lowest of these (kJ/mol) |
| --- | --- |
| C[C@@H](CC(F)F)OC(=O)Cc1ccc(F)cc1 | 52 |
| C[C@@H](Cc1ccccc1)OC(=O)CC(F)(F)F | 13 |
| C[C@@H](CC(F)(F)F)OC(=O)Cc1ccccc1 | 7 |
| CC(C)OC(=O)Cc1ccc(C(F)(F)F)cc1 | 7 |
| CC(=O)O[C@@H](C)Cc1ccc(C(F)(F)F)cc1 | 0 |